# Conformers, computed (gas phase, atoms numbered as in the SMILES, hydrogens last, ±0.1 kcal/mol)

## C(=C/[C@H]1CCC[C@H]2C[C@H]21)/c1nnncc1Sc1ccccn1

conformer: shape, relative energy (kcal/mol)
- 1: C1-C2-C3-C4 103°; C2-C1-C10-N11 -38°; C14-C15-S16-C17 122°; C15-S16-C17-C18 160°, 0.00
- 2: C1-C2-C3-C4 104°; C2-C1-C10-N11 -38°; C14-C15-S16-C17 122°; C15-S16-C17-C18 155°, 0.02
- 3: C1-C2-C3-C4 176°; C2-C1-C10-N11 -20°; C14-C15-S16-C17 121°; C15-S16-C17-C18 -17°, 1.99
- 4: C1-C2-C3-C4 138°; C2-C1-C10-N11 30°; C14-C15-S16-C17 40°; C15-S16-C17-C18 -157°, 2.75
- 5: C1-C2-C3-C4 127°; C2-C1-C10-N11 39°; C14-C15-S16-C17 -122°; C15-S16-C17-C18 -155°, 3.47

## CC(=O)CO[SiH2]CC#N

- 1: C1-C2-C4-O5 -177°; C2-C4-O5-Si6 81°; C4-O5-Si6-C7 -46°; O5-Si6-C7-C8 61°, 0.00
- 2: C1-C2-C4-O5 -175°; C2-C4-O5-Si6 -28°; C4-O5-Si6-C7 -155°; O5-Si6-C7-C8 63°, 0.03
- 3: C1-C2-C4-O5 169°; C2-C4-O5-Si6 53°; C4-O5-Si6-C7 -106°; O5-Si6-C7-C8 -166°, 0.72
- 4: C1-C2-C4-O5 176°; C2-C4-O5-Si6 49°; C4-O5-Si6-C7 -106°; O5-Si6-C7-C8 -170°, 0.85

## O=C(C[N+](=O)[O-])c1ccc(F)cc1

- 1: O1-C2-C3-N4 -126°; C2-C3-N4-O5 -134°; O1-C2-C7-C8 -167°, 0.00
- 2: O1-C2-C3-N4 0°; C2-C3-N4-O5 90°; O1-C2-C7-C8 -179°, 0.01

## FC(F)(F)O[C@H]1CSC[C@@H]2CNCC[C@H]21

- 1: F1-C2-O5-C6 -58°; C2-O5-C6-C7 101°; O5 on C6 axial; C11 on C10 equatorial; C14 on C15 equatorial; C9 on C10 equatorial; C6 on C15 equatorial, 0.00
- 2: F1-C2-O5-C6 174°; C2-O5-C6-C7 138°, 6.00
- 3: F1-C2-O5-C6 64°; C2-O5-C6-C7 101°, 6.06
- 4: F1-C2-O5-C6 -58°; C2-O5-C6-C7 98°, 6.18

## FC(F)(F)O[C@H]1CSC[C@@H]2CNCC[C@@H]21

- 1: F1-C2-O5-C6 -178°; C2-O5-C6-C7 104°, 0.00
- 2: F1-C2-O5-C6 -61°; C2-O5-C6-C7 123°, 0.06
- 3: F1-C2-O5-C6 -176°; C2-O5-C6-C7 101°, 0.12
- 4: F1-C2-O5-C6 85°; C2-O5-C6-C7 171°, 1.61

## COC[C@H](CC#N)c1ccccc1

- 1: C1-O2-C3-C4 176°; O2-C3-C4-C5 -56°; C3-C4-C5-C6 -56°; C3-C4-C8-C9 54°, 0.00
- 2: C1-O2-C3-C4 179°; O2-C3-C4-C5 53°; C3-C4-C5-C6 57°; C3-C4-C8-C9 65°, 0.39
- 3: C1-O2-C3-C4 178°; O2-C3-C4-C5 50°; C3-C4-C5-C6 170°; C3-C4-C8-C9 53°, 1.41
- 4: C1-O2-C3-C4 -178°; O2-C3-C4-C5 -173°; C3-C4-C5-C6 63°; C3-C4-C8-C9 -113°, 1.84
- 5: C1-O2-C3-C4 -174°; O2-C3-C4-C5 -169°; C3-C4-C5-C6 -57°; C3-C4-C8-C9 53°, 2.08